A relaxed molecule, computed positions (Å). Atoms in the order of the SMILES, hydrogens last

atom x y z
C1 1.167 0.776 3.235
P2 1.065 -0.027 1.591
C3 -0.312 -1.195 1.894
C4 0.102 1.342 0.726
O5 -0.995 1.812 1.463
C6 -0.356 0.870 -0.633
O7 -1.547 0.790 -0.860
C8 0.683 0.528 -1.670
C9 0.073 -0.147 -2.881
C10 -0.486 -1.498 -2.532
O11 -0.308 -2.082 -1.494
O12 -1.209 -2.014 -3.543
H13 1.869 1.607 3.198
H14 0.193 1.137 3.560
H15 1.544 0.047 3.951
H16 0.028 -1.949 2.602
H17 -0.580 -1.695 0.965
H18 -1.181 -0.683 2.308
H19 0.828 2.151 0.581
H20 -1.771 1.592 0.928
H21 1.176 1.459 -1.961
H22 1.446 -0.098 -1.207
H23 0.820 -0.294 -3.661
H24 -0.730 0.450 -3.309
H25 -1.517 -2.879 -3.245

Bonds of each atom but hydrogen, with their lengths:
C1: P2 1.832, H13 1.088, H14 1.088, H15 1.089
P2: C1 1.832, C3 1.831, C4 1.884
C3: P2 1.831, H16 1.089, H17 1.089, H18 1.090
C4: P2 1.884, O5 1.403, C6 1.510, H19 1.097
O5: C4 1.403, H20 0.968
C6: C4 1.510, O7 1.215, C8 1.507
O7: C6 1.215
C8: C6 1.507, C9 1.515, H21 1.093, H22 1.090
C9: C8 1.515, C10 1.503, H23 1.090, H24 1.088
C10: C9 1.503, O11 1.204, O12 1.346
O11: C10 1.204
O12: C10 1.346, H25 0.965

Double bonds: C6=O7, C10=O11

C4 [C@H]: H19, O5, C6 anticlockwise seen from P2

SMILES: CP(C)[C@H](O)C(=O)CCC(=O)O